**Tautomeric equilibria (calculated, isolated molecules, 298.15 K, ±0.02 eV)**

tautomer A: tautomer B; ΔH (A to B) (eV); ΔG (A to B) (eV); B at equilibrium (%)
CC(=O)NC1CCCC(S(C)(=O)=O)C1: C=C(O)NC1CCCC(S(C)(=O)=O)C1; 1.097; 1.150; <1
CC(=O)NC1CCCC(S(C)(=O)=O)C1: CC(O)=NC1CCCC(S(C)(=O)=O)C1; 0.573; 0.598; <1
N#CCC1CNC1=O: N#CCC1=C(O)NC1; 1.263; 1.282; <1
N#CCC1CNC1=O: N#CCC1CN=C1O; 0.700; 0.716; <1